**Calculated geometry of CCO[C@]12CNC[C@H]1CC[C@H](N(C)c1cc(C(C)=O)n(C)c1)N2, C17H28N4O2 (isolated molecules, Å, at the energy minimum)**

Rotational constants (GHz): 0.394, 0.145, 0.139

51
CCO[C@]12CNC[C@H]1CC[C@H](N(C)c1cc(C(C)=O)n(C)c1)N2 C17H28N4O2
C -4.296 1.242 1.099
C -3.234 1.775 0.168
O -2.031 1.905 0.915
C -0.824 1.868 0.172
C 0.255 2.289 1.194
N 0.438 3.744 1.052
C -0.507 4.198 0.019
C -0.760 2.986 -0.877
C 0.372 2.752 -1.874
C 0.312 1.346 -2.456
C 0.428 0.347 -1.321
N 0.488 -1.037 -1.764
C -0.652 -1.496 -2.539
C 0.850 -1.924 -0.734
C 1.890 -1.753 0.205
C 1.920 -2.883 1.014
C 2.819 -3.182 2.124
C 3.841 -2.126 2.469
O 2.756 -4.229 2.750
N 0.932 -3.733 0.592
C 0.591 -5.034 1.140
C 0.273 -3.157 -0.455
N -0.690 0.542 -0.401
H -5.256 1.187 0.587
H -4.029 0.246 1.448
H -4.402 1.893 1.965
H -3.074 1.096 -0.672
H -3.532 2.753 -0.224
H -0.098 2.026 2.190
H 1.190 1.758 1.008
H 1.379 3.934 0.742
H -1.437 4.511 0.495
H -0.097 5.049 -0.523
H -1.703 3.054 -1.419
H 1.337 2.890 -1.375
H 0.318 3.502 -2.664
H -0.639 1.211 -2.975
H 1.120 1.174 -3.167
H 1.393 0.539 -0.833
H -0.421 -2.480 -2.943
H -1.573 -1.560 -1.948
H -0.820 -0.825 -3.375
H 2.564 -0.918 0.287
H 4.498 -1.943 1.619
H 3.349 -1.186 2.716
H 4.425 -2.470 3.316
H 0.341 -4.952 2.193
H 1.425 -5.722 1.041
H -0.265 -5.409 0.585
H -0.547 -3.668 -0.926
H -0.618 -0.129 0.358